# Computed conformers (isolated molecules, atoms numbered as in the SMILES, hydrogens last, from a machine-learned potential, ±0.4 kJ/mol)

## CC[C@H]1CCC(=O)[C@H](S(C)(=O)=O)C1

conformer: shape | relative energy (kJ/mol)
1: C1-C2-C3-C4 -179°; C6-C8-S9-C10 67° | 0.00
2: C1-C2-C3-C4 72°; C6-C8-S9-C10 66° | 1.51
3: C1-C2-C3-C4 61°; C6-C8-S9-C10 58° | 1.62
4: C1-C2-C3-C4 170°; C6-C8-S9-C10 65° | 4.39

## CN(C)[C@H]1CCC[C@H]1C(N)=O

1: C1-N2-C4-C5 179°; C7-C8-C9-N10 129°; C8-C9-N10-H26 175°; hydrogen bond N10-H···N2 1.96 Å | 0.00
2: C1-N2-C4-C5 77°; C7-C8-C9-N10 -180°; C8-C9-N10-H26 -173°; hydrogen bond N10-H···N2 2.13 Å | 16.72

## C=Cc1cccc2nc(N(C)CNN)nc(NC(C)(C)C)c12

1: C1-C2-C3-C4 -51°; N8-C9-N10-C11 -179°; C9-N10-C12-N13 -73°; N10-C12-N13-N14 -56°; C12-N13-N14-H35 -158° | 0.00
2: C1-C2-C3-C4 -51°; N8-C9-N10-C11 -4°; C9-N10-C12-N13 99°; N10-C12-N13-N14 -54°; C12-N13-N14-H35 -83° | 3.63
3: C1-C2-C3-C4 -51°; N8-C9-N10-C11 -175°; C9-N10-C12-N13 -103°; N10-C12-N13-N14 55°; C12-N13-N14-H35 83° | 5.38
4: C1-C2-C3-C4 51°; N8-C9-N10-C11 -177°; C9-N10-C12-N13 115°; N10-C12-N13-N14 -55°; C12-N13-N14-H35 -84° | 5.61

## C=C(C)C/C(O)=C/c1ccc(F)cc1

1: C1-C2-C4-C5 -107°; C2-C4-C5-O6 52°; C4-C5-O6-H22 -13°; C5-C7-C8-C9 -177° | 0.00
2: C1-C2-C4-C5 15°; C2-C4-C5-O6 60°; C4-C5-O6-H22 -19°; C5-C7-C8-C9 -174° | 6.89
3: C1-C2-C4-C5 -108°; C2-C4-C5-O6 -164°; C4-C5-O6-H22 -170°; C5-C7-C8-C9 -138° | 6.90
4: C1-C2-C4-C5 -122°; C2-C4-C5-O6 63°; C4-C5-O6-H22 174°; C5-C7-C8-C9 -45° | 7.14

## C=C(C)C/C(O)=C\c1ccc(F)cc1

1: C1-C2-C4-C5 -109°; C2-C4-C5-O6 48°; C4-C5-O6-H22 -13°; C5-C7-C8-C9 138° | 0.00
2: C1-C2-C4-C5 -4°; C2-C4-C5-O6 -80°; C4-C5-O6-H22 178°; C5-C7-C8-C9 -38° | 1.72
3: C1-C2-C4-C5 -9°; C2-C4-C5-O6 -72°; C4-C5-O6-H22 17°; C5-C7-C8-C9 -43° | 3.65
4: C1-C2-C4-C5 -122°; C2-C4-C5-O6 65°; C4-C5-O6-H22 -179°; C5-C7-C8-C9 128° | 6.95

## O=C(O)CC[P@H]c1ccc([N+](=O)[O-])cc1

1: O1-C2-O3-H16 1°; O1-C2-C4-C5 13°; C2-C4-C5-P6 71°; C4-C5-P6-C7 51°; C5-P6-C7-C8 73° | 0.00
2: O1-C2-O3-H16 0°; O1-C2-C4-C5 -120°; C2-C4-C5-P6 61°; C4-C5-P6-C7 52°; C5-P6-C7-C8 -91° | 0.44
3: O1-C2-O3-H16 0°; O1-C2-C4-C5 -22°; C2-C4-C5-P6 -85°; C4-C5-P6-C7 48°; C5-P6-C7-C8 -91° | 1.10
4: O1-C2-O3-H16 0°; O1-C2-C4-C5 -3°; C2-C4-C5-P6 -179°; C4-C5-P6-C7 -75°; C5-P6-C7-C8 -75° | 3.61
5: O1-C2-O3-H16 -1°; O1-C2-C4-C5 -10°; C2-C4-C5-P6 -75°; C4-C5-P6-C7 173°; C5-P6-C7-C8 -81° | 3.89